# Calculated isomers (isolated molecules, 298.15 K)

## C11H20O2 (±1 kJ/mol)

isomer: ΔH relative to the lowest isomer listed (kJ/mol)
COC(=O)[C@@H]1CC[C@H](C(C)C)CC1: 2
COC(=O)[C@@H]1CC[C@@H](C(C)C)CC1: 0

## C4H5F3S2 (±1.7 kJ/mol)

CSCC(=S)C(F)(F)F: 79
FC(F)(F)[C@H]1CSCS1: 0

## C7H7NO (±1.7 kJ/mol)

C#Cc1cocc1CN: 257
CCc1cocc1C#N: 97
Nc1ccccc1C=O: 0

## C15H17F (±3 kJ/mol)

Fc1ccc(/C=C(/C2CCC2)C2CC2)cc1: 101
Fc1ccc(/C(=C\C2CCC2)C2CC2)cc1: 101
Fc1ccc(/C=C/[C@H]2C[C@H]2C2CCC2)cc1: 97
Fc1ccc([C@H]2CCC=C2C2CCC2)cc1: 5
Fc1ccc([C@H]2CCC=C[C@@H]2C2CC2)cc1: 5
Fc1ccc(C2=CCC[C@H]2C2CCC2)cc1: 0